Conformers (calculated, isolated molecules, atoms numbered as in the SMILES, hydrogens last, from a machine-learned potential, ±0.4 kJ/mol)

C[C@@H]1CC[C@@H]2CNC[C@H](P(C)C)[C@@H]2C1:

| conformer | shape | energy above the lowest (kJ/mol) |
| --- | --- | --- |
| 1 | C8-C9-P10-C11 175°; C1 on C2 equatorial; C6 on C5 axial; C9 on C13 equatorial; C4 on C5 equatorial; P10 on C9 equatorial; C14 on C13 axial | 0.00 |
| 2 | C8-C9-P10-C11 70°; C1 on C2 equatorial; C6 on C5 axial; C9 on C13 equatorial; C4 on C5 equatorial; P10 on C9 equatorial; C14 on C13 axial | 3.61 |
| 3 | C8-C9-P10-C11 -58°; C1 on C2 equatorial; C6 on C5 axial; C9 on C13 equatorial; C4 on C5 equatorial; P10 on C9 equatorial; C14 on C13 axial | 13.70 |
| 4 | C8-C9-P10-C11 76° | 23.13 |
| 5 | C8-C9-P10-C11 -29° | 27.51 |

C[C@@H]1CC[C@@H]2CNC[C@H](P(C)C)[C@H]2C1:

| conformer | shape | energy above the lowest (kJ/mol) |
| --- | --- | --- |
| 1 | C8-C9-P10-C11 45°; C1 on C2 axial; C6 on C5 equatorial; C9 on C13 equatorial; C4 on C5 equatorial; P10 on C9 equatorial; C14 on C13 equatorial | 0.00 |
| 2 | C8-C9-P10-C11 156°; C1 on C2 axial; C6 on C5 equatorial; C9 on C13 equatorial; C4 on C5 equatorial; P10 on C9 equatorial; C14 on C13 equatorial | 7.42 |
| 3 | C8-C9-P10-C11 54° | 17.39 |
| 4 | C8-C9-P10-C11 48° | 19.08 |
| 5 | C8-C9-P10-C11 61° | 20.08 |

CC[C@@H]1C[C@@H]1C(N)=O:

| conformer | shape | energy above the lowest (kJ/mol) |
| --- | --- | --- |
| 1 | C1-C2-C3-C4 151°; C4-C5-C6-N7 162°; C5-C6-N7-H18 10° | 0.00 |
| 2 | C1-C2-C3-C4 -84°; C4-C5-C6-N7 164°; C5-C6-N7-H18 -5° | 2.04 |
| 3 | C1-C2-C3-C4 156°; C4-C5-C6-N7 15°; C5-C6-N7-H18 20° | 10.97 |
| 4 | C1-C2-C3-C4 -86°; C4-C5-C6-N7 17°; C5-C6-N7-H18 20° | 12.75 |

CC[C@@H]1C[C@H]1C(N)=O:

| conformer | shape | energy above the lowest (kJ/mol) |
| --- | --- | --- |
| 1 | C1-C2-C3-C4 152°; C4-C5-C6-N7 -148°; C5-C6-N7-H18 8° | 0.00 |
| 2 | C1-C2-C3-C4 152°; C4-C5-C6-N7 -149°; C5-C6-N7-H18 -9° | 0.08 |
| 3 | C1-C2-C3-C4 152°; C4-C5-C6-N7 29°; C5-C6-N7-H18 13° | 11.60 |
| 4 | C1-C2-C3-C4 -84°; C4-C5-C6-N7 33°; C5-C6-N7-H18 178° | 12.49 |

CC(=O)c1cc(B(O)O[C@@H](O)S(N)(=O)=O)nnc1S(N)(=O)=O:

| conformer | shape | energy above the lowest (kJ/mol) |
| --- | --- | --- |
| 1 | C1-C2-C4-C5 -81°; C5-C6-B7-O8 -180°; C6-B7-O8-H27 0°; C6-B7-O9-C10 -179°; B7-O9-C10-O11 109°; hydrogen bond O8-H···N16 2.26 Å | 0.00 |
| 2 | C1-C2-C4-C5 -133°; C5-C6-B7-O8 -179°; C6-B7-O8-H27 0°; C6-B7-O9-C10 179°; B7-O9-C10-O11 124°; hydrogen bond O8-H···N16 2.27 Å | 2.31 |
| 3 | C1-C2-C4-C5 60°; C5-C6-B7-O8 -166°; C6-B7-O8-H27 -4°; C6-B7-O9-C10 -2°; B7-O9-C10-O11 154°; hydrogen bond O8-H···N16 2.12 Å; hydrogen bond O11-H···O15 2.21 Å; hydrogen bond N20-H···O3 2.13 Å | 13.40 |
| 4 | C1-C2-C4-C5 -64°; C5-C6-B7-O8 10°; C6-B7-O8-H27 -164°; C6-B7-O9-C10 -162°; B7-O9-C10-O11 163°; hydrogen bond O8-H···O14 1.84 Å; hydrogen bond N20-H···O3 2.27 Å | 13.80 |
| 5 | C1-C2-C4-C5 134°; C5-C6-B7-O8 -16°; C6-B7-O8-H27 180°; C6-B7-O9-C10 130°; B7-O9-C10-O11 -180°; hydrogen bond N13-H···N16 2.10 Å | 17.26 |

CCc1ccc(CCl)o1:

| conformer | shape | energy above the lowest (kJ/mol) |
| --- | --- | --- |
| 1 | C1-C2-C3-C4 119°; C5-C6-C7-Cl8 -106° | 0.00 |
| 2 | C1-C2-C3-C4 3°; C5-C6-C7-Cl8 104° | 0.05 |
| 3 | C1-C2-C3-C4 116°; C5-C6-C7-Cl8 104° | 0.28 |